## Calculated isomers (gas phase, 298.15 K, ±0.01 eV)

### C15H18O

isomer: relative enthalpy (eV)
COC[C@H]1C=C[C@@H](c2ccc(C)cc2)C=C1: 0.000
COC[C@H]1C=C[C@H](c2ccc(C)cc2)C=C1: 0.002

### C12H13Cl

Clc1ccc([C@H]2[C@@H]3CCC[C@@H]32)cc1: 0.000
Clc1ccc([C@@H]2[C@@H]3CCC[C@@H]32)cc1: 0.225

### C11H10F2O

O=C(/C=C/CF)Cc1ccc(F)cc1: 0.000
O=C(/C=C\CF)Cc1ccc(F)cc1: 0.022

### C9H14F3N

C[C@@H]1CC[C@@H]2CCN[C@@]21C(F)(F)F: 0.000
C[C@@H]1CC[C@H]2CCN[C@]21C(F)(F)F: 0.134
C[C@@H]1CC[C@H]2CCN[C@@]21C(F)(F)F: 0.707
C[C@@H]1CC[C@@H]2CCN[C@]21C(F)(F)F: 0.737